## Computed isomers of C8H10N2O (gas phase, 298.15 K, machine-learned potential, ±0.9 kJ/mol)

| isomer | ΔH relative to the lowest isomer listed (kJ/mol) |
| --- | --- |
| C#CC[C@](N)(C#N)C[C@@H]1CO1 | 0.0 |
| C#CC[C@](N)(C#N)C[C@H]1CO1 | 4.6 |